# Calculated conformers of CCCC(=N)OCC#N (isolated molecules, atoms numbered as in the SMILES, hydrogens last, ±0.004 eV)

conformer: shape, energy above the lowest (eV)
1: C1-C2-C3-C4 -58°; C2-C3-C4-N5 116°; C3-C4-O6-C7 174°; C4-O6-C7-C8 -75°, 0.000
2: C1-C2-C3-C4 -60°; C2-C3-C4-N5 120°; C3-C4-O6-C7 180°; C4-O6-C7-C8 180°, 0.013
3: C1-C2-C3-C4 179°; C2-C3-C4-N5 112°; C3-C4-O6-C7 179°; C4-O6-C7-C8 -179°, 0.024
4: C1-C2-C3-C4 179°; C2-C3-C4-N5 103°; C3-C4-O6-C7 175°; C4-O6-C7-C8 -76°, 0.024
5: C1-C2-C3-C4 60°; C2-C3-C4-N5 74°; C3-C4-O6-C7 174°; C4-O6-C7-C8 -75°, 0.031